Enthalpies of homolysis (calculated, gas phase, 298.15 K, from a machine-learned potential, ±0.6 kcal/mol):

c1ccc2c(-c3ccncc3)c[nH]c2c1:

bond,radicals formed,enthalpy of homolysis (kcal/mol)
C-C,[c]1c[nH]c2ccccc12 + [c]1ccncc1,125.5
C-H,[c]1[nH]c2ccccc2c1-c1ccncc1 + [H],119.2
C-H,[c]1cccc2c(-c3ccncc3)c[nH]c12 + [H],113.5
C-H,[c]1ccc2[nH]cc(-c3ccncc3)c2c1 + [H],113.1
C-H,[c]1ccc2c(-c3ccncc3)c[nH]c2c1 + [H],113.1
C-H,[c]1cnccc1-c1c[nH]c2ccccc12 + [H],113.0
C-H,[c]1cccc2[nH]cc(-c3ccncc3)c12 + [H],112.3
C-H,[c]1cc(-c2c[nH]c3ccccc23)ccn1 + [H],107.1
N-H,C1=C(c2ccncc2)c2ccccc2[N]1 + [H],89.4

c1ccc2c(C3CC3)c[nH]c2c1:

bond,radicals formed,enthalpy of homolysis (kcal/mol)
C-C,[c]1c[nH]c2ccccc12 + [CH]1CC1,119.3
C-H,[c]1[nH]c2ccccc2c1C1CC1 + [H],119.1
C-H,[c]1cccc2c(C3CC3)c[nH]c12 + [H],113.3
C-H,[c]1ccc2[nH]cc(C3CC3)c2c1 + [H],113.0
C-H,[c]1ccc2c(C3CC3)c[nH]c2c1 + [H],112.8
C-H,[c]1cccc2[nH]cc(C3CC3)c12 + [H],112.5
C-H,[CH]1CC1c1c[nH]c2ccccc12 + [H],108.6
C-H,c1ccc2c([C]3CC3)c[nH]c2c1 + [H],97.2
N-H,C1=C(C2CC2)c2ccccc2[N]1 + [H],88.0